## Conformers, computed (gas phase, atoms numbered as in the SMILES, hydrogens last, from a machine-learned potential, ±0.1 kcal/mol)

### COCC#CCCl

| conformer | shape | relative energy (kcal/mol) |
| --- | --- | --- |
| 1 | C1-O2-C3-C4 67° | 0.00 |
| 2 | C1-O2-C3-C4 -180° | 1.33 |

### N[C@@H](C(=O)NCCl)c1ccccc1

| conformer | shape | relative energy (kcal/mol) |
| --- | --- | --- |
| 1 | H14-N1-C2-C3 -168°; N1-C2-C3-O4 -155°; C2-C3-N5-C6 -176°; C3-N5-C6-Cl7 90°; N1-C2-C8-C9 157° | 0.00 |
| 2 | H14-N1-C2-C3 157°; N1-C2-C3-O4 -34°; C2-C3-N5-C6 169°; C3-N5-C6-Cl7 -91°; N1-C2-C8-C9 142° | 0.87 |
| 3 | H14-N1-C2-C3 -60°; N1-C2-C3-O4 14°; C2-C3-N5-C6 11°; C3-N5-C6-Cl7 77°; N1-C2-C8-C9 90° | 3.49 |

### N#CCC(=O)c1cccc(C(=O)O)c1

| conformer | shape | relative energy (kcal/mol) |
| --- | --- | --- |
| 1 | C2-C3-C4-O5 120°; C3-C4-C6-C7 174°; C9-C10-C11-O12 -1°; C10-C11-O13-H20 179° | 0.00 |
| 2 | C2-C3-C4-O5 119°; C3-C4-C6-C7 171°; C9-C10-C11-O12 176°; C10-C11-O13-H20 180° | 0.06 |
| 3 | C2-C3-C4-O5 0°; C3-C4-C6-C7 179°; C9-C10-C11-O12 179°; C10-C11-O13-H20 180° | 0.21 |
| 4 | C2-C3-C4-O5 -120°; C3-C4-C6-C7 4°; C9-C10-C11-O12 2°; C10-C11-O13-H20 -180° | 0.27 |
| 5 | C2-C3-C4-O5 0°; C3-C4-C6-C7 -180°; C9-C10-C11-O12 0°; C10-C11-O13-H20 180° | 0.49 |

### CC#C[C@@H]1CC[C@@H]1C1CC1

| conformer | shape | relative energy (kcal/mol) |
| --- | --- | --- |
| 1 | C6-C7-C8-C9 93° | 0.00 |
| 2 | C6-C7-C8-C9 -20° | 0.60 |
| 3 | C6-C7-C8-C9 39° | 0.94 |
| 4 | C6-C7-C8-C9 -154° | 2.34 |
| 5 | C6-C7-C8-C9 -63° | 2.42 |